Conformers (calculated, isolated molecules, atoms numbered as in the SMILES, hydrogens last, from a machine-learned potential, ±0.4 kJ/mol)

C#CC[C@@H]1COC(=O)[C@@H]1Oc1ccccc1:

conformer,shape,ΔE (kJ/mol)
1,C2-C3-C4-C5 178°; C7-C9-O10-C11 91°; C9-O10-C11-C12 -22°,0.0
2,C2-C3-C4-C5 -62°; C7-C9-O10-C11 89°; C9-O10-C11-C12 -19°,0.0
3,C2-C3-C4-C5 -66°; C7-C9-O10-C11 92°; C9-O10-C11-C12 156°,0.4
4,C2-C3-C4-C5 -65°; C7-C9-O10-C11 167°; C9-O10-C11-C12 -179°,1.3

C#CC[C@@H]1COC(=O)[C@H]1Oc1ccccc1:

conformer,shape,ΔE (kJ/mol)
1,C2-C3-C4-C5 59°; C7-C9-O10-C11 -91°; C9-O10-C11-C12 -159°,0.0
2,C2-C3-C4-C5 59°; C7-C9-O10-C11 -93°; C9-O10-C11-C12 26°,0.0
3,C2-C3-C4-C5 -61°; C7-C9-O10-C11 -93°; C9-O10-C11-C12 -153°,2.6
4,C2-C3-C4-C5 -65°; C7-C9-O10-C11 -87°; C9-O10-C11-C12 -163°,4.2
5,C2-C3-C4-C5 176°; C7-C9-O10-C11 -170°; C9-O10-C11-C12 1°,4.6

C#CC[C@@H]1COC(=O)[C@@H]1[SiH3]:

conformer,shape,ΔE (kJ/mol)
1,C2-C3-C4-C5 -65°,0.0
2,C2-C3-C4-C5 -178°,1.6
3,C2-C3-C4-C5 -172°,4.8
4,C2-C3-C4-C5 50°,4.9
5,C2-C3-C4-C5 54°,5.1

C#CC[C@@H]1COC(=O)[C@@H]1c1ccc(C#N)cc1:

conformer,shape,ΔE (kJ/mol)
1,C2-C3-C4-C5 -65°; C7-C9-C10-C11 -24°,0.0
2,C2-C3-C4-C5 52°; C7-C9-C10-C11 -22°,3.1
3,C2-C3-C4-C5 -61°; C7-C9-C10-C11 150°,3.7
4,C2-C3-C4-C5 47°; C7-C9-C10-C11 156°,8.0

C#CC[C@@H]1COC(=O)[C@H]1c1ccc(C#N)cc1:

conformer,shape,ΔE (kJ/mol)
1,C2-C3-C4-C5 62°; C7-C9-C10-C11 -147°,0.0
2,C2-C3-C4-C5 -61°; C7-C9-C10-C11 45°,4.4
3,C2-C3-C4-C5 176°; C7-C9-C10-C11 16°,6.8
4,C2-C3-C4-C5 -61°; C7-C9-C10-C11 116°,7.1
5,C2-C3-C4-C5 -175°; C7-C9-C10-C11 -128°,8.2

C#CC[C@@H]1COC(=O)[C@@H]1c1ccccc1:

conformer,shape,ΔE (kJ/mol)
1,C2-C3-C4-C5 -65°; C7-C9-C10-C11 -23°,0.0
2,C2-C3-C4-C5 -173°; C7-C9-C10-C11 152°,1.6
3,C2-C3-C4-C5 -61°; C7-C9-C10-C11 150°,2.1
4,C2-C3-C4-C5 51°; C7-C9-C10-C11 157°,4.7
5,C2-C3-C4-C5 -170°; C7-C9-C10-C11 -30°,8.6